## Computed vibrations (isolated molecules, harmonic)

### N#CCCC(=O)O, C4H5NO2

Harmonic vibrations (cm^-1): 57, 83, 127, 243, 364, 421, 525, 530, 637, 655, 790, 895, 959, 1048, 1078, 1170, 1201, 1286, 1321, 1359, 1441, 1472, 1484, 1820, 2302, 3072, 3086, 3113, 3135, 3770
Zero-point energy: 56.4 kcal/mol
Entropy at 298.15 K (vibrations below 60 cm^-1 counted as 60): 356.5 J/(mol K)
Rotational constants (GHz): 8.977, 1.211, 1.081

### CC[C@@H](C(C)=O)C(=O)NCCc1ccccc1, C14H19NO2

Harmonic vibrations (cm^-1): 8, 22, 42, 54, 76, 95, 104, 130, 171, 172, 180, 204, 244, 263, 307, 333, 356, 392, 412, 445, 481, 495, 519, 535, 571, 582, 629, 662, 710, 728, 754, 773, 813, 835, 860, 866, 909, 930, 958, 974, 987, 998, 1004, 1019, 1043, 1047, 1051, 1077, 1094, 1110, 1120, 1172, 1177, 1198, 1224, 1235, 1241, 1248, 1276, 1293, 1305, 1331, 1351, 1357, 1382, 1393, 1398, 1403, 1416, 1466, 1479, 1483, 1484, 1488, 1499, 1506, 1519, 1534, 1566, 1633, 1655, 1739, 1756, 3040, 3041, 3046, 3046, 3059, 3065, 3096, 3107, 3114, 3116, 3122, 3135, 3163, 3165, 3166, 3184, 3192, 3207, 3599
Zero-point energy: 193.0 kcal/mol
Entropy at 298.15 K (vibrations below 60 cm^-1 counted as 60): 560.5 J/(mol K)
Rotational constants (GHz): 0.795, 0.332, 0.273

### CSCOCCl, C3H7ClOS

Harmonic vibrations (cm^-1): 45, 77, 144, 162, 229, 315, 446, 483, 703, 715, 762, 906, 939, 980, 1011, 1054, 1128, 1271, 1316, 1342, 1359, 1367, 1473, 1480, 1493, 1502, 3051, 3065, 3088, 3139, 3143, 3156, 3186
Zero-point energy: 63.7 kcal/mol
Entropy at 298.15 K (vibrations below 60 cm^-1 counted as 60): 371.6 J/(mol K)
Rotational constants (GHz): 5.887, 1.035, 0.982

### C=C(C)CC(O)(O)C=O, C6H10O3

Harmonic vibrations (cm^-1): 54, 84, 118, 172, 190, 262, 286, 339, 379, 398, 415, 445, 468, 493, 560, 694, 776, 835, 855, 926, 937, 961, 997, 1024, 1036, 1079, 1125, 1197, 1274, 1306, 1320, 1342, 1383, 1417, 1451, 1476, 1482, 1490, 1508, 1694, 1789, 2993, 3039, 3053, 3108, 3110, 3139, 3140, 3231, 3739, 3742
Zero-point energy: 97.7 kcal/mol
Entropy at 298.15 K (vibrations below 60 cm^-1 counted as 60): 407.9 J/(mol K)
Rotational constants (GHz): 3.189, 1.041, 0.941